# Enthalpies of isomers, computed (isolated molecules, 298.15 K)

## C8H15ClO (±0.8 kJ/mol)

| isomer | ΔH relative to the lowest isomer listed (kJ/mol) |
| --- | --- |
| OC[C@H]1CC[C@@H](CCl)CC1 | 8 |
| OC[C@H]1CC[C@H](CCl)CC1 | 0 |

## C12H11F3N6OS (±4 kJ/mol)

| isomer | ΔH relative to the lowest isomer listed (kJ/mol) |
| --- | --- |
| NCc1nc(O)cc2c(CNc3nncn3C(F)(F)F)scc12 | 0 |
| C[C@@H]1CCCc2nnc(/C=N\c3snnc3OC(F)(F)F)nc21 | 158 |

## C7H13NO (±0.8 kJ/mol)

| isomer | ΔH relative to the lowest isomer listed (kJ/mol) |
| --- | --- |
| CC[C@@H]1CC[C@@H]1C(N)=O | 5 |
| CC[C@@H]1CC[C@H]1C(N)=O | 0 |

## C9H17Br (±0.8 kJ/mol)

| isomer | ΔH relative to the lowest isomer listed (kJ/mol) |
| --- | --- |
| CC(C)[C@@H]1CCCC[C@H]1Br | 1 |
| CC(C)[C@@H]1CCCC[C@@H]1Br | 0 |

## C12H15NO (±1 kJ/mol)

| isomer | ΔH relative to the lowest isomer listed (kJ/mol) |
| --- | --- |
| CN(C)/C=C/C=C/Oc1ccccc1 | 4 |
| CN(C)/C=C\C=C/Oc1ccccc1 | 20 |
| CN(C)/C=C/C=C\Oc1ccccc1 | 0 |
| CN(C)/C=C\C=C\Oc1ccccc1 | 22 |

## C8H11NO2S (±0.9 kJ/mol)

| isomer | ΔH relative to the lowest isomer listed (kJ/mol) |
| --- | --- |
| CS[C@@H]1C(=O)NC(=O)[C@@H]1C1CC1 | 5 |
| CS[C@@H]1C(=O)NC(=O)[C@H]1C1CC1 | 0 |

## C9H15FO3 (±1 kJ/mol)

| isomer | ΔH relative to the lowest isomer listed (kJ/mol) |
| --- | --- |
| COCO[C@@]1(F)CCCC[C@@H]1C=O | 0 |
| COCO[C@@]1(F)CCCC[C@H]1C=O | 1 |

## C8H10O4 (±0.9 kJ/mol)

| isomer | ΔH relative to the lowest isomer listed (kJ/mol) |
| --- | --- |
| COC(=O)/C=C(\C(=O)O)C1CC1 | 0 |
| COC(=O)/C=C(/C(=O)O)C1CC1 | 5 |